**Isomers (calculated, isolated molecules, 298.15 K)**

C20H26O3S (±1 kcal/mol)

isomer: relative enthalpy (kcal/mol)
CC(=O)c1ccccc1OC(=O)[C@H]1CCC[C@H]2SCCCC[C@H]2C1: 0.0
CC(=O)[C@H]1CO[C@]23SCCC[C@@H]2[C@@H](OCc2ccccc2)C[C@@H]3C1: 11.8

C19H28NO2P (±0.3 kcal/mol)

C[C@H]1CC[C@@]2(/C=N/c3ccccc3P(C)C)CCOCC[C@H]2O1: 0.0
C[C@H]1CC[C@]2(/C=N/c3ccccc3P(C)C)CCOCC[C@@H]2O1: 1.6
C[C@H]1CC[C@]2(/C=N\c3ccccc3P(C)C)CCOCC[C@H]2O1: 3.0
C[C@H]1CC[C@]2(/C=N\c3ccccc3P(C)C)CCOCC[C@@H]2O1: 6.1